Electron affinities of radicals (computed, gas phase, 298.15 K, from a machine-learned potential, ±0.5 kcal/mol):

{"radical": "COC1([N]C(C)=O)CC1", "anion": "COC1([N-]C(C)=O)CC1", "electron_affinity_kcal_per_mol": 61.6}
{"radical": "[CH2]C(=O)NC1(OC)CC1", "anion": "[CH2-]C(=O)NC1(OC)CC1", "electron_affinity_kcal_per_mol": 40.4}